**Geometry (calculated, isolated molecules, Å, at the energy minimum)**

39
C13H18FN5OS
C -1.21 2.19 1.16
H -1.11 -0.56 0.31
H 4.82 0.03 0.07
H 0.35 0.80 1.69
N 0.82 -0.59 -0.48
N 2.90 -4.49 -1.47
H -5.52 2.81 0.99
C 5.30 -0.61 0.81
H -2.51 0.62 1.84
C -2.56 1.50 1.19
C 1.85 -3.76 -1.21
F 0.67 -4.23 -1.61
C 4.07 -4.00 -1.08
H -3.35 3.35 1.45
N 0.71 -1.81 -0.31
H -1.02 2.61 2.15
C -0.42 0.14 -0.17
C 1.92 -2.52 -0.59
H 4.63 -0.77 1.65
H -3.32 -0.01 -0.20
S 5.75 -2.19 0.07
H -1.26 3.03 0.47
H 6.23 -0.17 1.14
O -4.37 1.75 -0.33
C -0.04 1.26 0.79
C -2.27 1.43 -1.41
H -5.20 1.12 1.46
H -1.22 -0.34 -2.07
C 4.17 -2.76 -0.43
H 4.96 -4.60 -1.28
C -3.13 1.07 -0.21
H -0.23 1.11 -2.08
C -1.00 0.57 -1.52
H -2.03 2.49 -1.36
N -3.59 2.41 1.73
C -4.78 2.02 1.01
N 3.09 -2.03 -0.19
H -2.87 1.29 -2.30
H 0.77 1.84 0.35
SMILES: CSc1cnc(F)c(/N=N/[C@H]2CC[C@H]3NCO[C@H]3CC2)n1

39
C13H18FN5OS
C -1.14 -3.02 -4.36
N 2.16 4.02 3.62
H 2.26 0.05 -1.10
H 0.40 -2.90 -1.95
H 1.90 3.71 5.64
H -1.91 -1.18 -4.33
C 1.08 2.43 2.22
H 2.03 -1.33 -2.98
F 2.35 4.24 1.39
H -1.19 -3.04 -5.45
N 0.78 2.05 0.88
N 0.61 0.83 0.74
C -1.41 -1.81 -2.47
H 0.06 -0.56 4.46
H -1.47 0.34 -2.64
C 0.88 2.20 4.46
C 0.23 0.47 -0.63
C 1.86 3.57 2.42
H -1.80 0.60 -0.05
N 0.59 1.76 3.25
H -2.86 -0.39 -1.86
O 0.19 -2.67 -3.99
N -2.01 -2.03 -3.79
C -1.17 -0.12 -0.56
C 1.08 -0.97 -2.57
C 1.31 -0.48 -1.15
H -1.43 0.39 4.48
H 1.39 -1.33 -0.46
S 0.26 1.37 5.88
C 0.10 -2.13 -2.67
C -0.62 0.01 5.08
H 0.21 1.37 -1.24
C -1.77 -0.44 -1.93
H -1.83 -2.56 -1.79
H -1.39 -4.00 -3.95
C 1.67 3.34 4.65
H -1.16 -1.02 0.07
H -1.00 -0.60 5.90
H 0.76 -0.16 -3.22
SMILES: CSc1cnc(F)c(/N=N/[C@@H]2CC[C@H]3NCO[C@H]3CC2)n1

27
C11H12N2O2
C 0.05 -0.37 -0.84
H 0.02 1.63 3.43
H -0.23 -0.43 1.89
N -1.90 -0.89 0.66
H -2.87 -0.61 0.66
C -3.01 1.23 2.48
C 0.53 -1.67 -0.69
C 1.63 -2.10 -1.41
C -1.10 0.03 1.45
H -3.71 0.49 2.13
H -0.15 2.58 1.96
H 2.02 -3.10 -1.31
C 2.24 -1.22 -2.29
C -1.10 0.12 -0.05
H -1.20 2.91 3.34
C -0.71 2.12 2.78
C 0.68 0.50 -1.74
O 3.79 -2.82 -2.89
C -1.70 1.13 2.25
H -3.41 2.05 3.05
N 3.41 -1.67 -3.05
C 1.79 0.08 -2.47
H 0.31 1.50 -1.87
H -1.63 0.97 -0.45
H 2.29 0.73 -3.17
H 0.02 -2.34 -0.01
O 3.94 -0.86 -3.81
SMILES: C=C(C)[C@H]1N[C@@H]1c1ccc([N+](=O)[O-])cc1